**Calculated electron affinities of radicals (gas phase, 298.15 K, ±0.6 kcal/mol)**

| radical | anion | electron affinity (kcal/mol) |
| --- | --- | --- |
| CN(C[Si](C)(C)C)C(=O)[CH]N | CN(C[Si](C)(C)C)C(=O)[CH-]N | 21.7 |
| CN(Cc1ccc(N)cc1)C(=O)[CH]N | CN(Cc1ccc(N)cc1)C(=O)[CH-]N | 23.1 |
| CN(C[Si](C)(C)C)C(=O)C[NH] | CN(C[Si](C)(C)C)C(=O)C[NH-] | 29.1 |
| CN(Cc1ccc(N)cc1)C(=O)C[NH] | CN(Cc1ccc(N)cc1)C(=O)C[NH-] | 29.3 |
| CN(Cc1ccc(F)cc1)C(=O)[CH]F | CN(Cc1ccc(F)cc1)C(=O)[CH-]F | 41.2 |
| CN(Cc1ccc(N)cc1)C(=O)[CH]Cl | CN(Cc1ccc(N)cc1)C(=O)[CH-]Cl | 44.1 |
| CN(Cc1ccc([NH])cc1)C(=O)CN | CN(Cc1ccc([NH-])cc1)C(=O)CN | 45.1 |
| CN(Cc1ccc([NH])cc1)C(=O)CCl | CN(Cc1ccc([NH-])cc1)C(=O)CCl | 46.1 |
| CN(Cc1ccc(Cl)cc1)C(=O)[CH]Br | CN(Cc1ccc(Cl)cc1)C(=O)[CH-]Br | 50.3 |
| CN(Cc1ccc(F)cc1)C(=O)[CH][SiH3] | CN(Cc1ccc(F)cc1)C(=O)[CH-][SiH3] | 55.5 |